Geometry and vibrations, calculated (gas phase, Å, at the energy minimum)

Cc1ccc(-c2ncccc2C(=O)O)cc1, C13H11NO2

27
Cc1ccc(-c2ncccc2C(=O)O)cc1 C13H11NO2
C -0.1048 -0.3608 0.1213
O 1.2233 3.5334 -0.0381
H 2.5972 2.8849 2.0966
H -3.7770 -2.4262 -2.1755
H 2.0375 -0.9370 3.9578
C 2.1820 1.8877 2.1333
H -1.1717 1.4928 -0.1006
C 1.8596 -0.2305 3.1573
C -2.0112 -0.0465 -1.3284
C 0.8524 0.1506 1.1252
C 1.3520 2.3377 -0.1213
C -1.0969 0.4589 -0.4132
C 1.4331 1.4280 1.0537
C -2.9602 -1.9337 -2.7048
C 2.4001 1.0486 3.2115
H -2.7801 0.6019 -1.7281
C -0.0581 -1.7003 -0.2644
O 1.5145 1.7020 -1.2933
H 0.6958 -2.3438 0.1655
H 2.9862 1.3635 4.0615
H 1.4549 2.3804 -1.9783
H -0.9064 -3.2329 -1.4917
C -0.9654 -2.1953 -1.1892
C -1.9570 -1.3785 -1.7348
H -3.3903 -1.1462 -3.3203
H -2.5023 -2.6713 -3.3617
N 1.0929 -0.6675 2.1602

Frequencies (harmonic, cm-1): 11, 46, 53, 66, 98, 135, 166, 215, 270, 283, 342, 365, 388, 414, 434, 512, 545, 579, 583, 601, 632, 650, 703, 729, 766, 787, 801, 834, 836, 849, 855, 970, 980, 988, 1004, 1009, 1034, 1056, 1064, 1069, 1123, 1132, 1140, 1203, 1208, 1244, 1256, 1265, 1317, 1331, 1341, 1394, 1417, 1436, 1470, 1486, 1496, 1502, 1558, 1603, 1621, 1634, 1665, 1793, 3039, 3106, 3129, 3167, 3174, 3175, 3184, 3201, 3206, 3218, 3766
Zero-point energy: 5.748 eV
Entropy at 298.15 K (vibrations below 60 cm^-1 counted as 60): 492.5 J/(mol K)
Rotational constants (GHz): 0.992, 0.369, 0.289

CCCC(=C=O)CC(C)=O, C8H12O2

22
CCCC(=C=O)CC(C)=O C8H12O2
H 2.5668 1.5272 -0.3638
H -0.7993 0.8713 1.2642
C -2.0522 -1.9506 0.2346
H 2.0309 3.1167 -0.9792
H -1.9902 0.0492 -0.5736
O -0.3966 2.5422 -0.5490
C 0.6096 -0.4565 0.3206
H -3.1381 -2.0068 0.2880
C 1.9532 2.4051 -0.1637
C -1.6051 -0.9436 -0.8132
H 0.2979 -1.8435 -1.2751
H 0.8532 0.9821 1.8971
H 2.3280 2.8602 0.7544
C 1.5265 -1.2280 0.8588
C 0.5165 2.0034 0.0363
H -1.6802 -1.6812 1.2231
H -1.6748 -2.9475 0.0025
C 0.2565 0.8509 0.9935
C -0.0851 -0.8718 -0.9579
O 2.3412 -1.9126 1.3369
H -2.0241 -1.2068 -1.7858
H 0.1653 -0.1595 -1.7489

Frequencies (harmonic, cm-1): 18, 40, 61, 86, 115, 138, 158, 190, 253, 337, 341, 392, 472, 513, 522, 589, 661, 737, 795, 817, 878, 897, 903, 1017, 1035, 1060, 1096, 1110, 1166, 1224, 1253, 1274, 1296, 1303, 1359, 1381, 1394, 1420, 1439, 1468, 1477, 1485, 1486, 1504, 1506, 1516, 1773, 2177, 3023, 3034, 3043, 3044, 3050, 3071, 3084, 3107, 3109, 3114, 3119, 3165
Zero-point energy: 5.027 eV
Entropy at 298.15 K (vibrations below 60 cm^-1 counted as 60): 454.2 J/(mol K)
Rotational constants (GHz): 1.441, 1.035, 0.683